## Calculated dissociation curves (gas phase, molecules kept rigid in the shapes that they have in contact, zero with the same shapes far apart, from a machine-learned potential, ±0.1 kcal/mol)

### N#C/C=C/CO and COC, H···O

distance (Å): interaction energy (kcal/mol)
1.43: -2.6
1.63: -7.7
1.83: -8.8
2.03: -8.2
2.23: -7.1
2.53: -5.4
2.83: -4.1
3.33: -2.6
3.83: -1.7
4.83: -0.8
5.83: -0.5
7.83: -0.2

### CNC and C=CC=O, N···C

2.82: -1.5
3.02: -4.0
3.22: -4.5
3.42: -4.2
3.62: -3.7
3.92: -2.8
4.22: -2.1
4.72: -1.2
5.22: -0.8
6.22: -0.4
7.22: -0.2
9.22: -0.1

### C[P@@H]C(F)(F)F and C=C, P···C

3.24: -1.1
3.44: -1.9
3.64: -2.1
3.84: -2.0
4.04: -1.8
4.34: -1.4
4.64: -1.1
5.14: -0.7
5.64: -0.4
6.64: -0.2
7.64: -0.1
9.64: 0.0

### CO[SiH2]OC and CC#N, O···C

2.79: -3.1
2.99: -4.7
3.19: -5.1
3.39: -4.9
3.59: -4.4
3.89: -3.5
4.19: -2.7
4.69: -1.8
5.19: -1.2
6.19: -0.6
7.19: -0.3
9.19: -0.1

### NC[C@@H]1CN1 and CC, N···C

3.10: -1.2
3.30: -2.2
3.50: -2.4
3.70: -2.3
3.90: -2.0
4.20: -1.6
4.50: -1.2
5.00: -0.7
5.50: -0.4
6.50: -0.1
7.50: -0.1
9.50: 0.0

### C[N+](C)(C)C and CSC, H···S

2.35: -7.8
2.55: -9.3
2.75: -9.7
2.95: -9.5
3.15: -8.9
3.45: -7.8
3.75: -6.8
4.25: -5.3
4.75: -4.2
5.75: -2.8
6.75: -2.0
8.75: -1.2